Molecules relaxed and distorted: calculated positions (Å); atoms in the order of the SMILES, hydrogens last

# N#CC/C=C/C=C=O

167.9 kcal/mol higher:
Positions:
N1 -1.051 2.589 1.443
C2 -1.312 1.717 0.764
C3 -1.540 1.211 -0.430
C4 -0.319 -0.171 -0.532
C5 0.680 -0.569 0.061
C6 1.443 -1.457 -0.051
C7 2.375 -1.444 0.732
O8 3.136 -1.835 1.514
H9 -1.617 1.828 -1.409
H10 -2.685 0.730 -0.314
H11 -0.815 -0.924 -1.480
H12 0.767 0.202 1.036
H13 1.114 -2.353 -0.694

Relaxed:
Positions:
N1 -0.961 2.606 1.483
C2 -1.230 1.937 0.580
C3 -1.539 1.069 -0.555
C4 -0.589 -0.089 -0.687
C5 0.438 -0.330 0.133
C6 1.338 -1.460 -0.022
C7 2.345 -1.673 0.807
O8 3.229 -1.862 1.533
H9 -1.528 1.679 -1.460
H10 -2.563 0.711 -0.435
H11 -0.786 -0.752 -1.521
H12 0.625 0.340 0.965
H13 1.222 -2.176 -0.823

# O=[N+]([O-])c1ccc(/C=C/C=N/C(F)F)cc1

139.0 kcal/mol higher:
Positions:
O1 2.588 -1.337 -4.825
N2 2.900 -1.724 -3.599
O3 3.862 -2.525 -3.301
C4 2.072 -1.465 -2.436
C5 1.032 -0.533 -2.769
C6 0.227 -0.122 -1.633
C7 0.481 -0.440 -0.284
C8 -0.133 -0.012 0.971
C9 -1.246 0.808 0.761
C10 -1.814 1.131 2.233
N11 -2.797 1.940 2.090
C12 -3.443 2.083 3.346
F13 -4.712 1.984 3.301
F14 -2.950 1.516 4.428
C15 1.713 -1.051 -0.190
C16 2.468 -1.684 -1.213
H17 0.648 -0.153 -3.698
H18 -0.613 0.529 -1.737
H19 0.369 -0.378 1.750
H20 -1.675 1.163 0.085
H21 -1.464 0.798 3.011
H22 -3.415 3.244 3.638
H23 2.114 -1.513 0.821
H24 3.387 -2.311 -1.031

Relaxed:
Positions:
O1 2.510 -1.435 -4.741
N2 2.881 -1.786 -3.631
O3 3.851 -2.495 -3.411
C4 2.104 -1.322 -2.477
C5 0.995 -0.516 -2.696
C6 0.266 -0.076 -1.604
C7 0.638 -0.436 -0.302
C8 -0.097 0.009 0.881
C9 -1.187 0.795 0.900
C10 -1.817 1.161 2.154
N11 -2.849 1.912 2.161
C12 -3.426 2.250 3.413
F13 -4.743 1.968 3.368
F14 -2.921 1.553 4.471
C15 1.761 -1.251 -0.124
C16 2.502 -1.700 -1.206
H17 0.723 -0.245 -3.704
H18 -0.597 0.550 -1.770
H19 0.293 -0.340 1.831
H20 -1.643 1.187 0.001
H21 -1.376 0.769 3.070
H22 -3.297 3.310 3.623
H23 2.056 -1.533 0.877
H24 3.370 -2.329 -1.081

# C[Si](C)(C)[C@H](c1ccccc1)[N+](=O)[O-]

Relaxed:
Positions:
C1 1.415 -1.040 1.630
Si2 0.250 0.407 1.565
C3 -1.486 -0.110 2.001
C4 0.854 1.803 2.637
C5 0.118 1.102 -0.222
C6 -0.237 0.062 -1.248
C7 0.649 -0.929 -1.679
C8 0.231 -1.888 -2.596
C9 -1.072 -1.887 -3.078
C10 -1.961 -0.909 -2.648
C11 -1.542 0.060 -1.744
N12 1.368 1.855 -0.535
O13 2.404 1.216 -0.675
O14 1.295 3.074 -0.575
H15 1.510 -1.382 2.662
H16 2.406 -0.763 1.272
H17 1.053 -1.874 1.031
H18 -1.848 -0.875 1.312
H19 -2.178 0.733 1.965
H20 -1.518 -0.525 3.009
H21 0.950 1.474 3.673
H22 0.169 2.651 2.615
H23 1.833 2.155 2.309
H24 -0.653 1.871 -0.210
H25 1.663 -0.938 -1.311
H26 0.931 -2.642 -2.928
H27 -1.391 -2.638 -3.787
H28 -2.975 -0.892 -3.022
H29 -2.235 0.828 -1.423

107.7 kcal/mol higher:
Positions:
C1 1.504 -1.105 1.533
Si2 0.250 0.496 1.624
C3 -1.466 -0.132 2.000
C4 0.832 1.822 2.600
C5 0.078 1.142 -0.107
C6 -0.224 0.098 -1.271
C7 0.631 -0.912 -1.551
C8 0.161 -1.806 -2.660
C9 -1.056 -1.940 -3.073
C10 -2.066 -0.811 -2.627
C11 -1.538 0.102 -1.664
N12 1.355 1.805 -0.536
O13 2.490 1.079 -0.573
O14 1.303 3.146 -0.614
H15 1.421 -1.460 2.543
H16 2.453 -0.875 1.317
H17 0.995 -1.788 1.039
H18 -1.827 -0.955 1.225
H19 -2.169 0.723 1.955
H20 -1.522 -0.430 2.960
H21 0.970 1.482 3.784
H22 0.252 2.658 2.531
H23 1.880 2.176 2.292
H24 -0.659 1.915 -0.241
H25 1.540 -0.890 -1.337
H26 0.911 -2.649 -2.891
H27 -1.370 -2.604 -3.825
H28 -3.024 -0.854 -3.000
H29 -2.231 0.835 -1.425